## Bonds broken and formed, computed (gas phase, 298.15 K, bond dissociation enthalpies in kJ/mol, ±2 kJ/mol)

CCNC(=O)CSC + Br → CBr + CCNC(=O)CS
Broken: C-S in CCNC(=O)CSC 311.8, Br-H in Br 364.7
Formed: C-Br in CBr 293.5, S-H in CCNC(=O)CS 363.5
ΔH = 676.5 - 657.0 = 19.5 kJ/mol

CN(C)CNC(=O)CF + CCl → CN(C)C + O=C(CF)NCCl
Broken: N-C in CN(C)CNC(=O)CF 317.8, C-Cl in CCl 349.7
Formed: N-C in CN(C)C 329.9, C-Cl in O=C(CF)NCCl 324.9
ΔH = 667.5 - 654.8 = 12.7 kJ/mol